## Conformers of CC(=O)Nc1ccc(NO)c2ncncc12 (computed, isolated molecules, atoms numbered as in the SMILES, hydrogens last, from a machine-learned potential, ±0.4 kJ/mol)

conformer: shape, energy above the lowest (kJ/mol)
- 1: C1-C2-N4-C5 -177°; C2-N4-C5-C6 -23°; C7-C8-N9-O10 -33°; C8-N9-O10-H24 124°, 0.0
- 2: C1-C2-N4-C5 174°; C2-N4-C5-C6 -120°; C7-C8-N9-O10 -31°; C8-N9-O10-H24 124°, 0.1
- 3: C1-C2-N4-C5 -170°; C2-N4-C5-C6 118°; C7-C8-N9-O10 -32°; C8-N9-O10-H24 126°, 0.2
- 4: C1-C2-N4-C5 0°; C2-N4-C5-C6 -100°; C7-C8-N9-O10 30°; C8-N9-O10-H24 -124°, 2.9
- 5: C1-C2-N4-C5 179°; C2-N4-C5-C6 24°; C7-C8-N9-O10 -29°; C8-N9-O10-H24 -56°, 10.1